# Computed bonds broken and formed (isolated molecules, 298.15 K, bond dissociation enthalpies in kJ/mol, ±2 kJ/mol)

NC(O)(CC1CO1)C(=O)O + hydrogen, [H][H] -> CC(N)(O)C(=O)O + ethylene oxide, C1CO1: ΔH -16.5 kJ/mol
  broken: C-C in NC(O)(CC1CO1)C(=O)O 415.0, H-H in hydrogen, [H][H] 435.4
  formed: C-H in CC(N)(O)C(=O)O 432.1, C-H in ethylene oxide, C1CO1 434.8

CC(=O)OC=CC[N+](=O)[O-] + hydrogen chloride, Cl -> acetyl chloride, CC(=O)Cl + O=[N+]([O-])CC=CO: ΔH 27.8 kJ/mol
  broken: C-O in CC(=O)OC=CC[N+](=O)[O-] 315.5, Cl-H in hydrogen chloride, Cl 431.1
  formed: C-Cl in acetyl chloride, CC(=O)Cl 352.4, O-H in O=[N+]([O-])CC=CO 366.4

C(=CCc1ccco1)=Cc1ccccc1 + bromine, BrBr -> bromobenzene, Brc1ccccc1 + BrC=C=CCc1ccco1: ΔH 10.2 kJ/mol
  broken: C-C in C(=CCc1ccco1)=Cc1ccccc1 402.4, Br-Br in bromine, BrBr 192.5
  formed: C-Br in bromobenzene, Brc1ccccc1 343.3, C-Br in BrC=C=CCc1ccco1 241.4